## Geometry, computed (gas phase, Å, at the energy minimum)

24
C7H12N2O3
H 1.334 1.655 -1.276
C -0.396 -0.290 -0.457
N -0.076 0.408 0.781
H 1.420 -1.770 -4.160
H 1.483 -1.320 -0.685
C 1.699 0.830 -0.664
H 1.211 2.042 1.098
C -0.892 0.541 1.844
C 0.979 -0.448 -1.108
H -3.887 -0.475 2.408
H -2.570 -0.405 3.611
O -0.603 1.120 2.870
H -3.214 1.094 2.928
O 0.334 0.294 -3.287
N 1.457 -1.659 -3.164
H -1.042 0.308 -1.101
C 0.883 -0.557 -2.615
O -2.085 -0.058 1.622
H 1.907 0.469 1.479
H 1.899 -2.360 -2.605
C -2.992 0.051 2.720
H -0.883 -1.241 -0.253
C 1.255 1.002 0.784
H 2.780 0.767 -0.768
SMILES: COC(=O)N1CC[C@H](C(N)=O)C1